One bond to hydrogen stretched or pressed: computed positions (Å) and forces (eV/Å, ±0.009); atoms in the order of the SMILES, hydrogens last

molecule	bond	relaxed length (Å)	length (Å)	force on H, away from its neighbour (eV/Å)	energy above the relaxed shape (eV)
CCCC(=N)C(C)C	C6–H17	1.093	1.421	-4.270	0.955
C=C[C@@H](N/C=C\[SiH3])[S@](C)=O	C3–H14	1.098	0.966	6.064	0.349
N#C[C@@](O)(CN)COc1ccccc1	C11–H23	1.080	1.405	-4.767	1.041
C/N=C(\Cc1ccc(N)cc1)C(=O)OC	C6–H21	1.083	0.997	3.847	0.153
Nc1ccc(/C=C/[C@@H](C=O)CCl)cc1	C4–H18	1.082	1.191	-2.757	0.165
C=C/C=C\[C@@H](O)C(=C)C	C9–H20	1.091	0.959	6.356	0.366

**CCCC(=N)C(C)C**

atom	x (Å)	y (Å)	z (Å)	Fx (eV/Å)	Fy (eV/Å)	Fz (eV/Å)
C1	0.586	-2.506	-0.720	0.004	-0.012	0.015
C2	0.770	-1.803	0.617	-0.015	-0.035	0.000
C3	1.421	-0.424	0.473	0.020	-0.008	0.016
C4	0.541	0.537	-0.283	0.064	-0.248	0.339
N5	0.765	0.956	-1.465	-0.115	0.067	0.019
C6	-0.709	1.024	0.427	-0.281	-1.453	2.853
C7	-0.592	2.524	0.691	-0.049	-0.198	0.355
C8	-1.958	0.713	-0.391	-0.015	-0.172	0.341
H9	-0.045	-1.923	-1.391	0.001	-0.003	0.003
H10	1.547	-2.653	-1.214	0.007	-0.004	-0.019
H11	0.125	-3.484	-0.589	0.002	0.011	-0.003
H12	1.391	-2.415	1.273	0.008	0.007	-0.013
H13	-0.196	-1.698	1.117	0.032	0.005	-0.016
H14	1.617	-0.011	1.466	-0.013	0.005	-0.016
H15	2.379	-0.522	-0.043	-0.002	-0.007	-0.014
H16	1.637	0.567	-1.820	-0.003	-0.005	0.015
H17	-0.797	0.351	1.675	0.259	2.043	-3.741
H18	-0.521	3.057	-0.255	-0.001	-0.053	-0.079
H19	0.297	2.756	1.279	-0.011	0.001	-0.010
H20	-1.465	2.884	1.236	0.025	0.001	-0.025
H21	-1.892	1.200	-1.362	0.080	0.043	-0.005
H22	-2.848	1.074	0.124	-0.002	0.001	-0.013
H23	-2.070	-0.359	-0.557	0.004	0.013	-0.003

**C=C[C@@H](N/C=C\[SiH3])[S@](C)=O**

atom	x (Å)	y (Å)	z (Å)	Fx (eV/Å)	Fy (eV/Å)	Fz (eV/Å)
C1	3.284	0.348	0.184	-0.077	-0.002	0.003
C2	2.094	-0.141	-0.165	0.025	-0.088	-0.080
C3	0.879	-0.022	0.689	-0.668	-4.082	-4.041
N4	-0.338	0.158	-0.059	-0.135	0.006	-0.114
C5	-0.461	1.297	-0.842	-0.048	-0.011	0.018
C6	-1.608	1.923	-1.166	0.022	-0.008	0.004
Si7	-3.299	1.494	-0.563	0.024	0.009	-0.010
S8	0.632	-1.543	1.706	0.010	-0.110	-0.037
C9	0.632	-2.745	0.370	0.011	0.020	0.014
O10	-0.777	-1.451	2.172	-0.013	0.009	0.014
H11	3.416	0.900	1.105	0.012	-0.007	0.008
H12	4.151	0.211	-0.444	0.017	0.009	-0.006
H13	1.968	-0.679	-1.097	0.012	0.005	-0.002
H14	1.014	0.654	1.366	0.808	4.262	4.238
H15	-1.151	-0.078	0.502	0.011	0.010	-0.016
H16	0.486	1.647	-1.239	0.011	0.000	-0.006
H17	-1.497	2.758	-1.848	-0.002	0.003	-0.002
H18	-3.207	0.616	0.624	-0.005	-0.002	0.005
H19	-4.028	2.723	-0.194	-0.009	-0.002	0.002
H20	-4.092	0.788	-1.591	-0.002	-0.004	-0.001
H21	1.643	-2.862	-0.015	0.003	-0.005	-0.006
H22	0.294	-3.674	0.820	-0.006	-0.012	0.007
H23	-0.059	-2.419	-0.404	-0.001	0.004	0.006

**N#C[C@@](O)(CN)COc1ccccc1**

atom	x (Å)	y (Å)	z (Å)	Fx (eV/Å)	Fy (eV/Å)	Fz (eV/Å)
N1	1.445	-2.834	-1.890	-0.030	0.041	-0.003
C2	0.687	-1.960	-1.900	0.028	-0.044	-0.003
C3	-0.351	-0.896	-1.933	0.002	0.012	0.016
O4	-0.490	-0.392	-3.234	-0.002	-0.007	-0.008
C5	-1.675	-1.512	-1.470	-0.021	-0.007	-0.009
N6	-2.110	-2.448	-2.504	0.007	0.031	0.006
C7	0.071	0.274	-1.061	0.019	-0.006	-0.028
O8	0.215	-0.215	0.253	0.000	0.050	-0.001
C9	0.608	0.674	1.212	0.016	-0.066	0.102
C10	0.847	2.022	0.976	0.044	0.382	-0.131
C11	1.237	2.839	2.039	0.686	3.927	-0.713
C12	1.387	2.321	3.316	0.092	0.402	0.054
C13	1.146	0.966	3.537	-0.021	-0.045	-0.121
C14	0.759	0.142	2.493	-0.005	0.004	0.008
H15	-1.071	-1.027	-3.682	0.004	0.007	0.003
H16	-2.399	-0.700	-1.410	0.008	-0.009	0.000
H17	-1.552	-1.949	-0.479	-0.002	0.000	0.000
H18	-3.101	-2.624	-2.441	-0.009	-0.001	-0.001
H19	-1.636	-3.336	-2.406	0.009	-0.018	0.000
H20	-0.707	1.038	-1.123	-0.008	-0.004	0.006
H21	1.009	0.688	-1.439	-0.002	-0.003	0.011
H22	0.736	2.447	-0.009	-0.002	-0.019	0.001
H23	1.478	4.202	1.798	-0.815	-4.626	0.814
H24	1.689	2.961	4.132	-0.005	-0.025	-0.012
H25	1.263	0.548	4.526	0.004	0.031	0.003
H26	0.573	-0.911	2.642	0.000	-0.005	0.007

**C/N=C(\Cc1ccc(N)cc1)C(=O)OC**

atom	x (Å)	y (Å)	z (Å)	Fx (eV/Å)	Fy (eV/Å)	Fz (eV/Å)
C1	2.174	-1.599	0.934	-0.016	0.015	-0.029
N2	2.095	-0.171	1.170	-0.010	-0.006	-0.009
C3	1.618	0.579	0.260	0.009	0.010	0.007
C4	1.099	0.168	-1.100	-0.002	-0.034	0.014
C5	-0.280	-0.448	-1.017	-0.105	0.035	0.020
C6	-0.494	-1.790	-1.314	-2.828	2.094	1.037
C7	-1.761	-2.357	-1.233	-0.075	0.110	0.041
C8	-2.854	-1.584	-0.843	0.013	-0.046	-0.014
N9	-4.142	-2.128	-0.817	-0.014	0.000	0.019
C10	-2.646	-0.235	-0.547	-0.047	-0.002	0.007
C11	-1.380	0.322	-0.633	0.043	0.036	0.003
C12	1.481	2.048	0.580	0.021	0.002	0.032
O13	0.815	2.799	-0.095	-0.002	0.008	-0.010
O14	2.151	2.424	1.665	-0.014	-0.018	-0.028
C15	2.006	3.809	1.991	0.040	0.013	0.033
H16	2.443	-1.860	-0.092	-0.004	-0.001	0.015
H17	1.204	-2.050	1.151	0.007	0.002	-0.003
H18	2.908	-2.023	1.613	0.016	-0.011	0.013
H19	1.074	1.048	-1.739	0.002	0.009	-0.007
H20	1.790	-0.550	-1.541	0.004	0.005	-0.004
H21	0.273	-2.361	-1.595	2.966	-2.198	-1.081
H22	-1.905	-3.400	-1.480	0.011	-0.019	-0.005
H23	-4.774	-1.657	-0.190	0.012	-0.013	-0.015
H24	-4.166	-3.124	-0.673	0.005	0.025	0.000
H25	-3.488	0.382	-0.257	0.015	-0.010	-0.006
H26	-1.240	1.371	-0.410	-0.008	0.000	-0.002
H27	0.966	4.041	2.203	-0.014	0.001	-0.001
H28	2.348	4.431	1.167	-0.002	0.000	-0.001
H29	2.621	3.964	2.870	-0.021	-0.006	-0.025

**Nc1ccc(/C=C/[C@@H](C=O)CCl)cc1**

atom	x (Å)	y (Å)	z (Å)	Fx (eV/Å)	Fy (eV/Å)	Fz (eV/Å)
N1	4.064	-2.582	1.275	-0.022	0.033	0.030
C2	2.998	-1.728	1.000	-0.021	-0.006	-0.027
C3	2.644	-0.715	1.890	0.005	0.064	0.088
C4	1.545	0.091	1.632	-0.622	1.826	1.654
C5	0.757	-0.085	0.493	-0.027	0.083	0.063
C6	-0.404	0.780	0.288	-0.003	0.001	-0.009
C7	-1.370	0.624	-0.624	-0.029	-0.005	-0.027
C8	-2.527	1.569	-0.776	-0.010	-0.002	0.015
C9	-2.345	2.335	-2.072	-0.004	0.000	0.000
O10	-3.096	2.264	-3.014	-0.002	-0.002	-0.006
C11	-3.874	0.869	-0.773	0.032	0.015	-0.010
Cl12	-4.176	0.092	0.802	-0.010	0.001	0.012
C13	1.127	-1.100	-0.398	0.037	-0.009	0.021
C14	2.222	-1.908	-0.151	-0.014	0.002	-0.015
H15	4.761	-2.195	1.888	0.011	-0.003	0.005
H16	4.479	-3.009	0.465	0.010	-0.017	-0.025
H17	3.228	-0.562	2.788	0.004	-0.002	-0.007
H18	1.259	0.949	2.407	0.664	-1.986	-1.793
H19	-0.486	1.615	0.977	0.003	0.006	0.013
H20	-1.355	-0.214	-1.313	0.006	0.001	-0.001
H21	-2.486	2.301	0.036	0.002	-0.001	-0.001
H22	-1.438	2.964	-2.112	0.005	-0.003	0.005
H23	-3.913	0.093	-1.531	-0.003	-0.013	-0.005
H24	-4.682	1.571	-0.950	-0.003	0.003	-0.003
H25	0.559	-1.256	-1.305	-0.007	0.004	0.011
H26	2.485	-2.689	-0.853	0.001	0.010	0.009

**C=C/C=C\[C@@H](O)C(=C)C**

atom	x (Å)	y (Å)	z (Å)	Fx (eV/Å)	Fy (eV/Å)	Fz (eV/Å)
C1	0.906	2.631	-2.278	0.002	0.012	-0.005
C2	0.330	1.666	-1.551	0.014	-0.010	-0.006
C3	0.766	0.279	-1.607	-0.023	-0.023	0.026
C4	0.258	-0.748	-0.907	0.018	0.023	-0.003
C5	-0.883	-0.702	0.069	0.003	0.025	-0.016
O6	-1.839	-1.700	-0.264	-0.018	-0.004	-0.018
C7	-0.386	-0.937	1.473	-0.102	-0.085	0.070
C8	-0.671	-2.054	2.141	0.023	0.044	0.002
C9	0.447	0.172	2.041	-4.945	-0.870	3.348
H10	0.568	3.655	-2.223	-0.003	0.008	0.000
H11	1.729	2.412	-2.944	0.004	-0.001	0.002
H12	-0.487	1.924	-0.890	-0.013	0.000	0.004
H13	1.591	0.076	-2.280	0.007	0.002	-0.006
H14	0.687	-1.736	-1.031	0.000	-0.002	0.003
H15	-1.359	0.284	0.046	0.004	-0.007	0.004
H16	-2.056	-1.590	-1.193	0.010	-0.004	0.020
H17	-1.280	-2.827	1.701	-0.015	-0.029	-0.011
H18	-0.301	-2.199	3.147	-0.007	0.002	-0.011
H19	-0.111	1.111	2.050	-0.085	-0.023	0.070
H20	1.234	0.318	1.512	5.212	0.955	-3.511
H21	0.751	-0.056	3.060	-0.085	-0.008	0.038